Bond dissociation enthalpies of COC1CCC(C)C1 (computed, isolated molecules, 298.15 K, from a machine-learned potential, ±0.02 eV)

| bond | radicals formed | bond dissociation enthalpy (eV) |
| --- | --- | --- |
| C-O | [CH3] + CC1CCC([O])C1 | 3.587 |
| C-O | C[O] + CC1C[CH]CC1 | 3.647 |
| C-C | COC1C[CH]CC1 + [CH3] | 3.769 |
| C-H | CO[C]1CCC(C)C1 + [H] | 4.076 |
| C-H | COC1CC[C](C)C1 + [H] | 4.125 |
| C-H | [CH2]OC1CCC(C)C1 + [H] | 4.129 |
| C-H | COC1[CH]CC(C)C1 + [H] | 4.215 |
| C-H | COC1C[CH]C(C)C1 + [H] | 4.218 |
| C-H | COC1[CH]C(C)CC1 + [H] | 4.257 |
| C-H | [CH2]C1CCC(OC)C1 + [H] | 4.395 |